# Conformers, computed (gas phase, atoms numbered as in the SMILES, hydrogens last, ±0.4 kJ/mol)

## C#C[C@]12CCCC[C@@H]1N[C@H](N(C)CF)C[C@](CCO)(N(C)C)C2

| conformer | shape | relative energy (kJ/mol) |
| --- | --- | --- |
| 1 | N9-C10-N11-C12 50°; C10-N11-C13-F14 -60°; C15-C16-C17-C18 -63°; C16-C17-C18-O19 -67°; C17-C18-O19-H47 48°; C2 on C3 axial; C23 on C3 equatorial; N9 on C8 equatorial; hydrogen bond O19-H···N20 1.93 Å | 0.00 |
| 2 | N9-C10-N11-C12 -58°; C10-N11-C13-F14 -72°; C15-C16-C17-C18 156°; C16-C17-C18-O19 -177°; C17-C18-O19-H47 -62°; C2 on C3 axial; C23 on C3 equatorial; N9 on C8 equatorial | 11.83 |
| 3 | N9-C10-N11-C12 158°; C10-N11-C13-F14 -79°; C15-C16-C17-C18 180°; C16-C17-C18-O19 -171°; C17-C18-O19-H47 -175°; C2 on C3 axial; C23 on C3 equatorial; N9 on C8 equatorial | 12.86 |
| 4 | N9-C10-N11-C12 -64°; C10-N11-C13-F14 139°; C15-C16-C17-C18 -52°; C16-C17-C18-O19 -63°; C17-C18-O19-H47 41°; C2 on C3 axial; C23 on C3 equatorial; N9 on C8 equatorial; hydrogen bond O19-H···N20 1.94 Å | 13.15 |
| 5 | N9-C10-N11-C12 -68°; C10-N11-C13-F14 150°; C15-C16-C17-C18 -59°; C16-C17-C18-O19 -170°; C17-C18-O19-H47 -71°; C2 on C3 axial; C23 on C3 equatorial; N9 on C8 equatorial | 16.64 |

## C#C[C@]12CCCCCC[C@H]1CO[C@H](C#C[C@H]1C[C@H]1SC=C)CC2

| conformer | shape | relative energy (kJ/mol) |
| --- | --- | --- |
| 1 | C17-C18-S19-C20 142°; C18-S19-C20-C21 145° | 0.00 |
| 2 | C17-C18-S19-C20 141°; C18-S19-C20-C21 147° | 0.47 |
| 3 | C17-C18-S19-C20 -81°; C18-S19-C20-C21 2° | 1.63 |
| 4 | C17-C18-S19-C20 13°; C18-S19-C20-C21 -147° | 13.86 |

## C#C[C@]12CCCCCC[C@H]1CO[C@H](C#C[C@@H]1C[C@H]1SC=C)CC2

| conformer | shape | relative energy (kJ/mol) |
| --- | --- | --- |
| 1 | C17-C18-S19-C20 143°; C18-S19-C20-C21 -158° | 0.00 |
| 2 | C17-C18-S19-C20 145°; C18-S19-C20-C21 153° | 2.16 |
| 3 | C17-C18-S19-C20 141°; C18-S19-C20-C21 -164° | 3.49 |
| 4 | C17-C18-S19-C20 142°; C18-S19-C20-C21 -157° | 3.86 |
| 5 | C17-C18-S19-C20 -70°; C18-S19-C20-C21 -151° | 4.66 |

## C#C[C@]12CCCCCC[C@@H]1CO[C@H](C#C[C@H]1C[C@H]1SC=C)CC2

| conformer | shape | relative energy (kJ/mol) |
| --- | --- | --- |
| 1 | C17-C18-S19-C20 143°; C18-S19-C20-C21 147° | 0.00 |
| 2 | C17-C18-S19-C20 145°; C18-S19-C20-C21 153° | 0.03 |
| 3 | C17-C18-S19-C20 145°; C18-S19-C20-C21 1° | 4.26 |
| 4 | C17-C18-S19-C20 -81°; C18-S19-C20-C21 2° | 4.49 |
| 5 | C17-C18-S19-C20 149°; C18-S19-C20-C21 -4° | 9.24 |

## C#C[C@]12CCCO[C@H]1[C@H](F)[C@H](N(C)C1CCCCC1)N2

| conformer | shape | relative energy (kJ/mol) |
| --- | --- | --- |
| 1 | C9-C11-N12-C13 -66°; C11-N12-C14-C15 51° | 0.00 |
| 2 | C9-C11-N12-C13 -79°; C11-N12-C14-C15 -70° | 14.16 |
| 3 | C9-C11-N12-C13 -79°; C11-N12-C14-C15 67° | 16.43 |
| 4 | C9-C11-N12-C13 -50°; C11-N12-C14-C15 -52° | 19.09 |
| 5 | C9-C11-N12-C13 -72°; C11-N12-C14-C15 -56° | 23.83 |

## C#C[C@]12CCCO[C@H]1[C@@H](F)[C@H](N(C)C1CCCCC1)N2

| conformer | shape | relative energy (kJ/mol) |
| --- | --- | --- |
| 1 | C9-C11-N12-C13 -77°; C11-N12-C14-C15 -73°; C2 on C3 equatorial; N20 on C3 axial; C9 on C8 equatorial; N12 on C14 equatorial | 0.00 |
| 2 | C9-C11-N12-C13 -73°; C11-N12-C14-C15 78°; C2 on C3 equatorial; N20 on C3 axial; C9 on C8 equatorial; N12 on C14 equatorial | 1.93 |
| 3 | C9-C11-N12-C13 82°; C11-N12-C14-C15 96°; C2 on C3 equatorial; N20 on C3 axial; C9 on C8 equatorial; N12 on C14 equatorial | 3.96 |
| 4 | C9-C11-N12-C13 -176°; C11-N12-C14-C15 69°; C2 on C3 equatorial; N20 on C3 axial; C9 on C8 equatorial; N12 on C14 equatorial | 4.85 |
| 5 | C9-C11-N12-C13 164°; C11-N12-C14-C15 143°; C2 on C3 axial; N20 on C3 equatorial; C9 on C8 axial; N12 on C14 equatorial | 8.73 |